# Conformers (computed, gas phase, atoms numbered as in the SMILES, hydrogens last, machine-learned potential, ±0.1 kcal/mol)

## C=C(C)C(O)(O)CC(N)=O

| conformer | shape | energy above the lowest (kcal/mol) |
| --- | --- | --- |
| 1 | C1-C2-C4-O5 -14°; C2-C4-O5-H16 -70°; C2-C4-O6-H17 -161°; C2-C4-C7-C8 178°; C4-C7-C8-N9 129°; hydrogen bond O6-H···O10 1.87 Å | 0.00 |
| 2 | C1-C2-C4-O5 117°; C2-C4-O5-H16 78°; C2-C4-O6-H17 163°; C2-C4-C7-C8 -180°; C4-C7-C8-N9 -128°; hydrogen bond O6-H···O10 1.84 Å | 1.50 |
| 3 | C1-C2-C4-O5 -139°; C2-C4-O5-H16 -179°; C2-C4-O6-H17 180°; C2-C4-C7-C8 178°; C4-C7-C8-N9 180°; hydrogen bond O5-H···O10 2.09 Å; hydrogen bond O6-H···O10 2.11 Å | 2.13 |
| 4 | C1-C2-C4-O5 -120°; C2-C4-O5-H16 -176°; C2-C4-O6-H17 177°; C2-C4-C7-C8 -180°; C4-C7-C8-N9 179°; hydrogen bond O5-H···O10 2.09 Å; hydrogen bond O6-H···O10 2.08 Å | 2.54 |

## CO[C@H]1CCSC1

| conformer | shape | energy above the lowest (kcal/mol) |
| --- | --- | --- |
| 1 | C1-O2-C3-C4 166° | 0.00 |
| 2 | C1-O2-C3-C4 75° | 0.37 |
| 3 | C1-O2-C3-C4 173° | 0.52 |
| 4 | C1-O2-C3-C4 75° | 0.90 |
| 5 | C1-O2-C3-C4 -49° | 2.92 |

## CC(C)[C@H]1C(=O)OC[C@H]1[C@H]1CO1

| conformer | shape | energy above the lowest (kcal/mol) |
| --- | --- | --- |
| 1 | C1-C2-C4-C5 -175°; C8-C9-C10-C11 -136° | 0.00 |
| 2 | C1-C2-C4-C5 -59°; C8-C9-C10-C11 -139° | 0.70 |
| 3 | C1-C2-C4-C5 77°; C8-C9-C10-C11 -30° | 1.03 |
| 4 | C1-C2-C4-C5 78°; C8-C9-C10-C11 -147° | 1.23 |
| 5 | C1-C2-C4-C5 162°; C8-C9-C10-C11 -142° | 2.12 |

## CC(C)[C@H]1C(=O)OC[C@H]1[C@@H]1CO1

| conformer | shape | energy above the lowest (kcal/mol) |
| --- | --- | --- |
| 1 | C1-C2-C4-C5 -176°; C8-C9-C10-C11 23° | 0.00 |
| 2 | C1-C2-C4-C5 -176°; C8-C9-C10-C11 -89° | 0.64 |
| 3 | C1-C2-C4-C5 -58°; C8-C9-C10-C11 -91° | 1.06 |
| 4 | C1-C2-C4-C5 81°; C8-C9-C10-C11 23° | 1.33 |
| 5 | C1-C2-C4-C5 79°; C8-C9-C10-C11 -98° | 1.79 |

## CC(C)[C@H]1C(=O)OC[C@@H]1[C@H]1CO1

| conformer | shape | energy above the lowest (kcal/mol) |
| --- | --- | --- |
| 1 | C1-C2-C4-C5 166°; C8-C9-C10-C11 83° | 0.00 |
| 2 | C1-C2-C4-C5 172°; C8-C9-C10-C11 101° | 0.46 |
| 3 | C1-C2-C4-C5 -51°; C8-C9-C10-C11 93° | 0.47 |
| 4 | C1-C2-C4-C5 -56°; C8-C9-C10-C11 102° | 1.00 |
| 5 | C1-C2-C4-C5 -64°; C8-C9-C10-C11 -45° | 1.11 |

## Nc1ccc(CSSCOC(F)(F)F)cc1

| conformer | shape | energy above the lowest (kcal/mol) |
| --- | --- | --- |
| 1 | H17-N1-C2-C3 -156°; C4-C5-C6-S7 -73°; C5-C6-S7-S8 -58°; C6-S7-S8-C9 88°; S7-S8-C9-O10 73° | 0.00 |
| 2 | H17-N1-C2-C3 -157°; C4-C5-C6-S7 75°; C5-C6-S7-S8 61°; C6-S7-S8-C9 -89°; S7-S8-C9-O10 -78° | 0.28 |
| 3 | H17-N1-C2-C3 -158°; C4-C5-C6-S7 -74°; C5-C6-S7-S8 -61°; C6-S7-S8-C9 89°; S7-S8-C9-O10 77° | 0.29 |
| 4 | H17-N1-C2-C3 26°; C4-C5-C6-S7 -71°; C5-C6-S7-S8 -59°; C6-S7-S8-C9 99°; S7-S8-C9-O10 -93° | 0.65 |
| 5 | H17-N1-C2-C3 28°; C4-C5-C6-S7 72°; C5-C6-S7-S8 56°; C6-S7-S8-C9 84°; S7-S8-C9-O10 -78° | 0.83 |